Computed bond dissociation enthalpies (isolated molecules, 298.15 K, some bonds left out, ±2 kJ/mol)

CC(=O)Nc1cccc(OCCN)c1:

| bond | radicals formed | bond dissociation enthalpy (kJ/mol) |
| --- | --- | --- |
| C-C | [CH3] + NCCOc1cccc(N[C]=O)c1 | 368.1 |
| C-N | C[C]=O + [NH]c1cccc(OCCN)c1 | 347.6 |
| C-N | CC([NH])=O + NCCOc1c[c]ccc1 | 461.2 |
| C-O | CC(=O)Nc1c[c]ccc1 + NCC[O] | 430.4 |
| C-O | CC(=O)Nc1cccc([O])c1 + [CH2]CN | 289.2 |
| C-C | [CH2]Oc1cccc(NC(C)=O)c1 + [CH2]N | 343.5 |
| C-N | [CH2]COc1cccc(NC(C)=O)c1 + [NH2] | 364.7 |
| C-H | [CH2]C(=O)Nc1cccc(OCCN)c1 + [H] | 413.6 |
| N-H | CC(=O)[N]c1cccc(OCCN)c1 + [H] | 401.9 |
| C-H | CC(=O)Nc1[c]ccc(OCCN)c1 + [H] | 477.3 |
| C-H | CC(=O)Nc1c[c]cc(OCCN)c1 + [H] | 472.1 |
| C-H | CC(=O)Nc1cc[c]c(OCCN)c1 + [H] | 478.2 |
| C-H | CC(=O)Nc1cccc(O[CH]CN)c1 + [H] | 406.4 |
| C-H | CC(=O)Nc1cccc(OC[CH]N)c1 + [H] | 385.9 |
| N-H | CC(=O)Nc1cccc(OCC[NH])c1 + [H] | 422.0 |
| C-H | CC(=O)Nc1[c]c(OCCN)ccc1 + [H] | 471.0 |

CC#CC1=CC1SC:

| bond | radicals formed | bond dissociation enthalpy (kJ/mol) |
| --- | --- | --- |
| C-C | [C]#CC + CSC1[C]=C1 | 566.2 |
| C-S | CC#CC1=C[CH]1 + C[S] | 309.8 |
| C-S | CC#CC1=CC1[S] + [CH3] | 295.8 |
| C-H | [CH2]C#CC1=CC1SC + [H] | 366.1 |
| C-H | CC#CC1=[C]C1SC + [H] | 440.4 |
| C-H | CC#CC1=C[C]1SC + [H] | 395.2 |
| C-H | [CH2]SC1C=C1C#CC + [H] | 392.3 |

CC(C)C1CCCC1c1ccccc1:

| bond | radicals formed | bond dissociation enthalpy (kJ/mol) |
| --- | --- | --- |
| C-C | [CH3] + C[CH]C1CCCC1c1ccccc1 | 367.8 |
| C-C | C[CH]C + [CH]1CCCC1c1ccccc1 | 351.6 |
| C-C | CC(C)C1[CH]CCC1 + [c]1ccccc1 | 415.7 |
| C-H | [CH2]C(C)C1CCCC1c1ccccc1 + [H] | 424.8 |
| C-H | C[C](C)C1CCCC1c1ccccc1 + [H] | 400.7 |
| C-H | CC(C)[C]1CCCC1c1ccccc1 + [H] | 393.9 |
| C-H | CC(C)C1[CH]CCC1c1ccccc1 + [H] | 403.1 |
| C-H | CC(C)C1C[CH]CC1c1ccccc1 + [H] | 403.4 |
| C-H | CC(C)C1CC[CH]C1c1ccccc1 + [H] | 403.2 |
| C-H | CC(C)C1CCC[C]1c1ccccc1 + [H] | 355.6 |
| C-H | CC(C)C1CCCC1c1[c]cccc1 + [H] | 467.3 |
| C-H | CC(C)C1CCCC1c1c[c]ccc1 + [H] | 469.9 |
| C-H | CC(C)C1CCCC1c1cc[c]cc1 + [H] | 472.4 |

CCC1CC(SC)CCC1=O:

| bond | radicals formed | bond dissociation enthalpy (kJ/mol) |
| --- | --- | --- |
| C-C | [CH3] + [CH2]C1CC(SC)CCC1=O | 375.5 |
| C-C | [CH2]C + CSC1C[CH]C(=O)CC1 | 337.3 |
| C-S | CCC1C[CH]CCC1=O + C[S] | 302.7 |
| C-S | CCC1CC([S])CCC1=O + [CH3] | 308.6 |
| C-H | [CH2]CC1CC(SC)CCC1=O + [H] | 425.0 |
| C-H | C[CH]C1CC(SC)CCC1=O + [H] | 415.2 |
| C-H | CC[C]1CC(SC)CCC1=O + [H] | 369.1 |
| C-H | CCC1[CH]C(SC)CCC1=O + [H] | 408.0 |
| C-H | CCC1C[C](SC)CCC1=O + [H] | 386.7 |
| C-H | [CH2]SC1CCC(=O)C(CC)C1 + [H] | 390.9 |
| C-H | CCC1CC(SC)[CH]CC1=O + [H] | 407.4 |
| C-H | CCC1CC(SC)C[CH]C1=O + [H] | 385.9 |

CSCCCCCC(C)(C)C:

| bond | radicals formed | bond dissociation enthalpy (kJ/mol) |
| --- | --- | --- |
| C-S | [CH3] + CC(C)(C)CCCCC[S] | 305.5 |
| C-S | C[S] + [CH2]CCCCC(C)(C)C | 304.2 |
| C-C | [CH2]SC + [CH2]CCCC(C)(C)C | 340.7 |
| C-C | [CH2]CSC + [CH2]CCC(C)(C)C | 368.7 |
| C-C | [CH2]CCSC + [CH2]CC(C)(C)C | 369.2 |
| C-C | [CH2]CCCSC + [CH2]C(C)(C)C | 371.3 |
| C-C | [CH2]CCCCSC + C[C](C)C | 359.1 |
| C-C | CSCCCCC[C](C)C + [CH3] | 363.5 |
| C-H | [CH2]SCCCCCC(C)(C)C + [H] | 389.9 |
| C-H | CS[CH]CCCCC(C)(C)C + [H] | 388.9 |
| C-H | CSC[CH]CCCC(C)(C)C + [H] | 407.4 |
| C-H | CSCC[CH]CCC(C)(C)C + [H] | 414.5 |
| C-H | CSCCC[CH]CC(C)(C)C + [H] | 411.9 |
| C-H | CSCCCC[CH]C(C)(C)C + [H] | 416.0 |
| C-H | [CH2]C(C)(C)CCCCCSC + [H] | 426.7 |

COC(=O)c1cscc1S(C)(=O)=O:

| bond | radicals formed | bond dissociation enthalpy (kJ/mol) |
| --- | --- | --- |
| C-O | [CH3] + CS(=O)(=O)c1cscc1C([O])=O | 374.9 |
| C-O | C[O] + CS(=O)(=O)c1cscc1[C]=O | 423.2 |
| C-C | CO[C]=O + CS(=O)(=O)c1[c]csc1 | 460.1 |
| C-S | COC(=O)c1[c]csc1 + C[S](=O)=O | 351.4 |
| C-S | COC(=O)c1cscc1[S](=O)=O + [CH3] | 307.5 |
| C-H | [CH2]OC(=O)c1cscc1S(C)(=O)=O + [H] | 417.3 |
| C-H | COC(=O)c1[c]scc1S(C)(=O)=O + [H] | 497.1 |
| C-H | COC(=O)c1cs[c]c1S(C)(=O)=O + [H] | 503.9 |
| C-H | [CH2]S(=O)(=O)c1cscc1C(=O)OC + [H] | 435.7 |

CS(=O)(=O)C1CC1CCl:

| bond | radicals formed | bond dissociation enthalpy (kJ/mol) |
| --- | --- | --- |
| C-S | [CH3] + O=[S](=O)C1CC1CCl | 309.6 |
| C-S | C[S](=O)=O + ClCC1[CH]C1 | 345.4 |
| C-C | CS(=O)(=O)C1[CH]C1 + [CH2]Cl | 413.7 |
| C-Cl | [CH2]C1CC1S(C)(=O)=O + [Cl] | 345.1 |
| C-H | [CH2]S(=O)(=O)C1CC1CCl + [H] | 437.0 |
| C-H | CS(=O)(=O)[C]1CC1CCl + [H] | 455.8 |
| C-H | CS(=O)(=O)C1[CH]C1CCl + [H] | 460.3 |
| C-H | CS(=O)(=O)C1C[C]1CCl + [H] | 449.5 |
| C-H | CS(=O)(=O)C1CC1[CH]Cl + [H] | 401.6 |

CCc1cnc(C(=O)OC)cn1:

| bond | radicals formed | bond dissociation enthalpy (kJ/mol) |
| --- | --- | --- |
| C-C | [CH3] + [CH2]c1cnc(C(=O)OC)cn1 | 327.6 |
| C-C | [CH2]C + COC(=O)c1cn[c]cn1 | 419.3 |
| C-C | CCc1cn[c]cn1 + CO[C]=O | 419.2 |
| C-O | CCc1cnc([C]=O)cn1 + C[O] | 420.8 |
| C-O | CCc1cnc(C([O])=O)cn1 + [CH3] | 369.1 |
| C-H | [CH2]Cc1cnc(C(=O)OC)cn1 + [H] | 427.1 |
| C-H | C[CH]c1cnc(C(=O)OC)cn1 + [H] | 360.8 |
| C-H | CCc1[c]nc(C(=O)OC)cn1 + [H] | 448.0 |
| C-H | [CH2]OC(=O)c1cnc(CC)cn1 + [H] | 415.2 |
| C-H | CCc1cnc(C(=O)OC)[c]n1 + [H] | 454.6 |